Computed bond dissociation enthalpy by substituent (gas phase, 298.15 K, from a machine-learned potential, ±0.6 kcal/mol):

substituent: molecule | product | bond dissociation enthalpy (kcal/mol)
methoxycarbonyl: COC(=O)CCc1cccc(C(F)(F)F)c1 | COC(=O)CCc1c[c]cc(C(F)(F)F)c1 + [H] | 113.1
H: CCc1cccc(C(F)(F)F)c1 | CCc1c[c]cc(C(F)(F)F)c1 + [H] | 113.1
fluoro: FCCc1cccc(C(F)(F)F)c1 | FCCc1c[c]cc(C(F)(F)F)c1 + [H] | 113.3
carboxy: O=C(O)CCc1cccc(C(F)(F)F)c1 | O=C(O)CCc1c[c]cc(C(F)(F)F)c1 + [H] | 113.2
trifluoromethyl: FC(F)(F)CCc1cccc(C(F)(F)F)c1 | FC(F)(F)CCc1c[c]cc(C(F)(F)F)c1 + [H] | 113.4
bromo: FC(F)(F)c1cccc(CCBr)c1 | FC(F)(F)c1c[c]cc(CCBr)c1 + [H] | 113.4
formyl: O=CCCc1cccc(C(F)(F)F)c1 | O=CCCc1c[c]cc(C(F)(F)F)c1 + [H] | 113.2
methylthio: CSCCc1cccc(C(F)(F)F)c1 | CSCCc1c[c]cc(C(F)(F)F)c1 + [H] | 113.2
mercapto: FC(F)(F)c1cccc(CCS)c1 | FC(F)(F)c1c[c]cc(CCS)c1 + [H] | 113.3
cyano: N#CCCc1cccc(C(F)(F)F)c1 | N#CCCc1c[c]cc(C(F)(F)F)c1 + [H] | 113.6
methylsulfonyl: CS(=O)(=O)CCc1cccc(C(F)(F)F)c1 | CS(=O)(=O)CCc1c[c]cc(C(F)(F)F)c1 + [H] | 113.5
acetoxy: CC(=O)OCCc1cccc(C(F)(F)F)c1 | CC(=O)OCCc1c[c]cc(C(F)(F)F)c1 + [H] | 113.2
ethynyl: C#CCCc1cccc(C(F)(F)F)c1 | C#CCCc1c[c]cc(C(F)(F)F)c1 + [H] | 113.2
acetamido: CC(=O)NCCc1cccc(C(F)(F)F)c1 | CC(=O)NCCc1c[c]cc(C(F)(F)F)c1 + [H] | 113.2
methoxy: COCCc1cccc(C(F)(F)F)c1 | COCCc1c[c]cc(C(F)(F)F)c1 + [H] | 113.1
vinyl: C=CCCc1cccc(C(F)(F)F)c1 | C=CCCc1c[c]cc(C(F)(F)F)c1 + [H] | 113.1
phenyl: FC(F)(F)c1cccc(CCc2ccccc2)c1 | FC(F)(F)c1c[c]cc(CCc2ccccc2)c1 + [H] | 113.1
hydroxy: OCCc1cccc(C(F)(F)F)c1 | OCCc1c[c]cc(C(F)(F)F)c1 + [H] | 113.3
aminomethyl: NCCCc1cccc(C(F)(F)F)c1 | NCCCc1c[c]cc(C(F)(F)F)c1 + [H] | 113.0
dimethylamino: CN(C)CCc1cccc(C(F)(F)F)c1 | CN(C)CCc1c[c]cc(C(F)(F)F)c1 + [H] | 113.2